Reaction energies (calculated, isolated molecules, 298.15 K, machine-learned potential, ±3 kJ/mol)

reaction                                                                                       type                                              reaction enthalpy (kJ/mol)
CC(C)CN=CCBr + ammonia (N) → CC(C)CN=CCN + hydrogen bromide (Br)                               exchange of bromine for amino                     16.8
CC(C)CN=CCC#N + chlorine (ClCl) → CC(C)C(Cl)N=CCC#N + hydrogen chloride (Cl)                   chlorination of a saturated carbon                -135.1
CC(C)CN=CCC1CC1 + hydrogen ([H][H]) → CCCCC=NCC(C)C                                            opening of the three-membered ring with hydrogen  -152.8
CC(C)CN=CCC=O + methanol (CO) → COC(O)CC=NCC(C)C                                               addition of methanol to the carbonyl group        -57.0
CC(C)CN=CCS + methane (C) → propane (CCC) + CCN=CCS                                            exchange of groups with methane                   18.7
CC(C)CN=CC[N+](=O)[O-] + methane (C) → isobutane (CC(C)C) + CN=CC[N+](=O)[O-]                  exchange of groups with methane                   19.7
CC(C)CN=CCc1ccccc1 + nitric acid (O[N+](=O)[O-]) → CC(C)CN=CCc1ccccc1[N+](=O)[O-] + water (O)  nitration of the aromatic ring with nitric acid   -123.0
CC=NCC + chlorine (ClCl) → CC=NC(C)Cl + hydrogen chloride (Cl)                                 chlorination of a saturated carbon                -140.4